Proton affinities, computed (gas phase, 298.15 K, ±2 kJ/mol)

Cc1ccc(CBN(C)C)cc1

ion formed: atom; proton affinity (kJ/mol)
Cc1ccc(CB[NH+](C)C)cc1: N; 891.4

ClCBCOc1ccccc1

ClCBC[OH+]c1ccccc1: O; 817.3

ClCBOc1ccccc1

ClCB[OH+]c1ccccc1: O; 774.9

ClCCBc1ccncc1

ClCCBc1cc[nH+]cc1: N; 936.6

FCBCOC(F)(F)F

FCBC[OH+]C(F)(F)F: O; 739.1

N#CCBCCO

[NH+]#CCBCCO: N; 827.5
N#CCBCC[OH2+]: O; 780.9